Reaction thermochemistry (calculated, isolated molecules, 298.15 K, machine-learned potential, ±0.7 kcal/mol)

reaction: type; reaction enthalpy (kcal/mol); ΔG (kcal/mol); log10 K
- CC(F)C1CC1 + hydrogen, [H][H] = CC(C)C(C)F: opening of the three-membered ring with hydrogen; -37.3; -29.3; 21.5
- CC(F)C1CC1 + chlorine, ClCl = FC(CCl)C1CC1 + hydrogen chloride, Cl: chlorination of a saturated carbon; -26.3; -25.7; 18.9
- CC(F)C1CC1 + chlorine, ClCl = CC(F)(Cl)C1CC1 + hydrogen chloride, Cl: chlorination of a saturated carbon; -32.4; -31.5; 23.1
- CC(F)C1CC1 + methane, C = methylcyclopropane, CC1CC1 + CCF: exchange of groups with methane; 7.3; 5.3; -3.9
- CC(C)CC(O)C#N = CC(C)CC(=O)C#N + hydrogen, [H][H]: loss of hydrogen from the alcohol; 18.4; 9.5; -7.0
- CC(C)CC(O)C#N + methane, C = propane, CCC + CCC(O)C#N: exchange of groups with methane; 3.9; 2.1; -1.5
- CC(C)CC(O)C#N + methane, C = CCC(C)C + N#CCO: exchange of groups with methane; 7.3; 5.0; -3.7
- CC(C)CC(O)C#N + water, O = CC(C)CC(O)C(N)=O: addition of water to the C≡N bond; -22.3; -11.1; 8.1
- C[Si](C)(C)c1ccc(Cl)c(O)c1 + nitric acid, O[N+](=O)[O-] = C[Si](C)(C)c1cc(O)c(Cl)c([N+](=O)[O-])c1 + water, O: nitration of the aromatic ring with nitric acid; -24.0; -22.5; 16.5
- C[Si](C)(C)c1ccc(Cl)c(O)c1 + nitric acid, O[N+](=O)[O-] = C[Si](C)(C)c1cc(O)c(Cl)cc1[N+](=O)[O-] + water, O: nitration of the aromatic ring with nitric acid; -30.1; -28.0; 20.5
- C[Si](C)(C)c1ccc(Cl)c(O)c1 + chlorine, ClCl = C[Si](C)(CCl)c1ccc(Cl)c(O)c1 + hydrogen chloride, Cl: chlorination of a saturated carbon; -25.6; -25.0; 18.3
- C[Si](C)(C)c1ccc(Cl)c(O)c1 + chlorine, ClCl = C[Si](C)(C)c1ccc(Cl)c(O)c1Cl + hydrogen chloride, Cl: chlorination of the aromatic ring; -28.0; -27.1; 19.9
- O=Cc1ccoc1F + methanol, CO = COC(O)c1ccoc1F: addition of methanol to the carbonyl group; -7.1; 5.2; -3.8
- O=Cc1ccoc1F + nitric acid, O[N+](=O)[O-] = O=Cc1cc([N+](=O)[O-])oc1F + water, O: nitration of the aromatic ring with nitric acid; -22.0; -20.8; 15.3
- O=Cc1ccoc1F + hydroxylamine, NO = ON=Cc1ccoc1F + water, O: oxime formation; -12.8; -11.5; 8.4
- C=CC(=O)CCC(=O)C#CC + chlorine, ClCl = C=CC(=O)C(Cl)CC(=O)C#CC + hydrogen chloride, Cl: chlorination of a saturated carbon; -26.9; -26.3; 19.3
- C=CC(=O)CCC(=O)C#CC + hydrogen, [H][H] = C=CC(=O)CCC(=O)C=CC: hydrogenation of the C#C bond to C=C; -42.8; -32.9; 24.1
- C=CC(=O)CCC(=O)C#CC + water, O = C=CC(O)(O)CCC(=O)C#CC: hydration of the carbonyl group; -4.8; 7.4; -5.4
- C=CC(=O)CCC(=O)C#CC + methylamine, CN = C=CC(=O)CCC(C#CC)=NC + water, O: imine formation with methylamine; -4.8; -3.6; 2.6
- CN(C)CNc1cccc(CO)c1 + chlorine, ClCl = CN(C)CNc1cc(CO)ccc1Cl + hydrogen chloride, Cl: chlorination of the aromatic ring; -30.9; -30.4; 22.3
- CN(C)CNc1cccc(CO)c1 + chlorine, ClCl = CN(C)CNc1cccc(C(O)Cl)c1 + hydrogen chloride, Cl: chlorination of a saturated carbon; -33.2; -32.1; 23.6
- CN(C)CNc1cccc(CO)c1 + chlorine, ClCl = CN(C)CNc1cccc(CO)c1Cl + hydrogen chloride, Cl: chlorination of the aromatic ring; -30.8; -29.8; 21.8
- CN(C)CNc1cccc(CO)c1 = CN(C)CNc1cccc(C=O)c1 + hydrogen, [H][H]: loss of hydrogen from the alcohol; 13.1; 4.8; -3.5